Bonds broken and formed, calculated (isolated molecules, 298.15 K, bond dissociation enthalpies in kJ/mol, ±2 kJ/mol)

N#CCCN=C=O + O -> N#CO + CCN=C=O: ΔH 77 kJ/mol
  broken: C-C in N#CCCN=C=O 502, O-H in O 496
  formed: C-O in N#CO 492, C-H in CCN=C=O 429

NC(=O)c1cc(N)no1 + O -> Nc1cc(C(=O)O)on1 + N: ΔH 19 kJ/mol
  broken: C-N in NC(=O)c1cc(N)no1 431, O-H in O 496
  formed: C-O in Nc1cc(C(=O)O)on1 459, N-H in N 449